**Proton affinities (calculated, gas phase, 298.15 K, ±2 kJ/mol)**

CC(C)(C)C1CCC(S)CC1:

| ion formed | atom | proton affinity (kJ/mol) |
| --- | --- | --- |
| CC(C)(C)C1CCC([SH2+])CC1 | S | 821.6 |

CC(C)C1CCC(S)CC1:

| ion formed | atom | proton affinity (kJ/mol) |
| --- | --- | --- |
| CC(C)C1CCC([SH2+])CC1 | S | 820.7 |